Electron affinities of radicals, calculated (isolated molecules, 298.15 K, machine-learned potential, ±2 kJ/mol)

radical	anion	electron affinity (kJ/mol)
CC(C)(C)C[C](N)C#N	CC(C)(C)C[C-](N)C#N	94
CC(C)C(C)([NH])C#N	CC(C)C(C)([NH-])C#N	164
CC(C)CC(C)([NH])C#N	CC(C)CC(C)([NH-])C#N	172
CC(C)(C)CC([NH])C#N	CC(C)(C)CC([NH-])C#N	172
CC(C)(C)CC([NH])(N)C#N	CC(C)(C)CC([NH-])(N)C#N	194
CC(C)C([NH])(C#N)Cc1ccc(Cl)cc1	CC(C)C([NH-])(C#N)Cc1ccc(Cl)cc1	196
CC(C)C([NH])(C#N)CCF	CC(C)C([NH-])(C#N)CCF	196
CC(C)(C)C([NH])(C#N)Cc1ccc(C#N)cc1	CC(C)(C)C([NH-])(C#N)Cc1ccc(C#N)cc1	216
CC([NH])(C#N)C(F)(F)F	CC([NH-])(C#N)C(F)(F)F	226
CC([NH])(C#N)C#N	CC([NH-])(C#N)C#N	249
CC(C)(C)C(N)(C#N)[CH]C(=O)O	CC(C)(C)C(N)(C#N)[CH-]C(=O)O	251
CC(C)(C)C(N)(C#N)CC([O])=O	CC(C)(C)C(N)(C#N)CC(=O)[O-]	392